## Computed effects of one substituent (isolated molecules, 298.15 K, ±0.5 kcal/mol)

### Hydrolysis of the C(=O)-N bond with O

| substituent | molecule | product | reaction enthalpy (kcal/mol) |
| --- | --- | --- | --- |
| fluoro | O=C(O)N(F)c1ccco1 | FNc1ccco1 + O=C(O)O | -4.4 |
| trifluoromethoxy | O=C(O)N(OC(F)(F)F)c1ccco1 | FC(F)(F)ONc1ccco1 + O=C(O)O | -3.6 |
| 4-fluorophenyl | O=C(O)N(c1ccc(F)cc1)c1ccco1 | Fc1ccc(Nc2ccco2)cc1 + O=C(O)O | 1.4 |
| 2-oxopropyl | CC(=O)CN(C(=O)O)c1ccco1 | CC(=O)CNc1ccco1 + O=C(O)O | 2.8 |
| hydroxymethyl | O=C(O)N(CO)c1ccco1 | O=C(O)O + OCNc1ccco1 | 5.1 |
| H | O=C(O)Nc1ccco1 | Nc1ccco1 + O=C(O)O | 5.1 |

### Proton affinity

| substituent | molecule | product | proton affinity (kcal/mol) |
| --- | --- | --- | --- |
| H | C=CC(C)O | C=CC(C)[OH2+] | 190.8 |
| methyl | C=CC(O)CC | C=CC([OH2+])CC | 192.6 |
| ethynyl | C#CCC(O)C=C | C#CCC([OH2+])C=C | 193.0 |
| fluoromethyl | C=CC(O)CCF | C=CC([OH2+])CCF | 196.8 |
| phenyl | C=CC(O)Cc1ccccc1 | C=CC([OH2+])Cc1ccccc1 | 198.4 |
| methoxy | C=CC(O)COC | C=CC([OH2+])COC | 198.8 |